(CdS)10 clusters by shape (machine-learned potential, ±0.4 kcal/mol), computed

| shape | neighbours per atom | length × width × height (Å) | energy above the lowest of the shapes tried (kcal/mol) |
| --- | --- | --- | --- |
| block of 2 × 2 × 5 atoms | 3.6 | 10.1 × 3.0 × 3.0 | 44.9 |
| hollow cage | 3.0 | 7.1 × 7.0 × 5.4 | 0.0 |
| stack of 2 rings of 10 atoms | 3.0 | 8.1 × 7.7 × 2.9 | 39.3 |

Lowest (Å):
20
Cd10S10
S       1.038     -1.334      3.829
Cd     -0.887      0.336      3.496
Cd      1.894      0.344      2.224
S       0.550      2.301      3.169
Cd     -0.357     -2.439      2.113
S      -2.464     -1.048      2.221
S       2.900     -0.016      0.010
S       0.526     -3.899      0.415
Cd      1.896     -2.112     -0.794
Cd     -0.325      3.054      1.056
Cd      1.920      1.738     -1.407
S       1.081      3.973     -0.758
Cd     -2.453      0.013     -0.008
S      -2.436      2.475     -0.205
Cd     -0.887     -3.188     -1.465
S      -2.438     -1.378     -2.047
S       1.062     -2.662     -3.059
S       0.580      1.591     -3.579
Cd     -0.309     -0.610     -3.175
Cd     -0.852      2.862     -2.040


(NaCl)6 clusters by shape (±0.017 eV)

| shape | neighbours per atom | length × width × height (Å) | energy above the lowest (eV) |
| --- | --- | --- | --- |
| flat ring | 2.0 | 9.8 × 9.2 × 0.1 | 2.13 |
| flat sheet | 2.7 | 12.8 × 3.1 × 0.0 | 1.28 |
| six-sided drum | 3.0 | 5.4 × 4.7 × 2.9 | 0.15 |
| block of 2 × 2 × 3 atoms | 3.3 | 5.3 × 3.0 × 2.9 | 0.00 |

Lowest (Å):
Cl (0.87, 0.85, 1.95); Cl (2.32, 2.41, -1.34); Cl (-1.27, 0.88, -1.60); Na (-0.11, 3.21, -1.83); Cl (0.32, -2.40, -0.18); Na (-0.30, -1.48, 2.19); Na (1.22, 0.06, -0.69); Na (-1.62, 1.66, 1.04); Na (-2.05, -1.45, -0.71); Cl (-0.73, 4.12, 0.53); Na (1.64, 3.18, 1.06); Cl (-2.73, -0.68, 1.69)